Calculated positions (Å) and forces (kcal/mol/Å, ±0.2), distorted molecules. Atoms in the order of the SMILES, hydrogens last

**COC(=O)C(=N)CC=O**

Energy above the relaxed shape: 26.6 kcal/mol

atom x y z Fx Fy Fz
C1 1.332 1.167 1.884 -43.6 40.9 -65.3
O2 0.819 0.292 0.833 -3.9 12.3 -18.2
C3 0.400 0.931 -0.338 -1.3 -148.6 76.0
O4 0.502 2.045 -0.545 12.7 132.4 -24.9
C5 -0.174 -0.085 -1.290 9.8 57.9 -30.5
N6 -0.333 0.309 -2.482 -10.8 17.2 -21.7
C7 -0.519 -1.404 -0.936 13.6 -96.4 107.9
C8 -1.679 -1.517 0.134 22.6 149.6 -19.3
O9 -2.192 -0.413 0.517 24.6 -102.0 -18.0
H10 0.498 1.866 2.122 15.1 -11.2 5.5
H11 2.126 1.781 1.445 3.9 -8.3 12.3
H12 1.566 0.532 2.667 16.6 -20.7 32.4
H13 -0.137 1.325 -2.556 4.4 -16.3 2.0
H14 -0.772 -2.105 -1.676 -7.8 -6.5 -39.4
H15 0.400 -1.957 -0.426 -37.5 26.6 -15.6
H16 -1.881 -2.491 0.482 -18.6 -26.7 16.9

**C/C=C\CN(C)C**

Energy above the relaxed shape: 7.7 kcal/mol

atom x y z Fx Fy Fz
C1 2.277 -1.068 1.145 -6.1 23.6 -6.3
C2 1.520 -1.639 0.017 10.9 -26.9 -34.0
C3 0.273 -1.389 -0.402 36.0 12.7 36.7
C4 -0.665 -0.473 0.226 -65.4 -1.5 26.3
N5 -1.226 0.518 -0.710 31.1 -2.2 14.9
C6 -2.329 1.230 -0.077 -1.7 -1.9 -42.4
C7 -0.126 1.437 -1.038 -33.8 24.4 -14.8
H8 3.191 -0.591 0.812 5.2 0.8 -4.9
H9 2.557 -1.792 1.864 5.7 -21.4 15.8
H10 1.704 -0.316 1.650 -5.8 9.1 8.2
H11 2.104 -2.360 -0.600 -12.2 10.2 11.5
H12 -0.114 -1.881 -1.220 -12.5 -24.6 -40.9
H13 -1.573 -1.068 0.596 25.6 12.8 -10.0
H14 -0.288 0.018 1.131 6.1 1.5 -0.6
H15 -3.141 0.528 0.093 0.4 1.1 7.2
H16 -2.050 1.782 0.797 4.5 4.7 20.6
H17 -2.675 1.953 -0.826 -2.9 -0.3 6.0
H18 0.277 2.011 -0.182 -7.7 -2.2 -1.7
H19 -0.497 2.118 -1.831 4.2 0.3 14.8
H20 0.682 0.931 -1.494 18.6 -20.0 -6.3

**CN(C)[C@@H](O)C(=O)Cc1ccco1**

Energy above the relaxed shape: 8.3 kcal/mol

atom x y z Fx Fy Fz
C1 -0.660 -1.778 -2.173 -1.4 1.2 0.1
N2 -1.023 -0.746 -1.210 1.9 -2.7 -4.1
C3 -2.454 -0.484 -1.248 -0.2 0.1 0.6
C4 -0.582 -1.058 0.126 45.8 -97.6 -81.1
O5 -1.053 -2.283 0.629 0.0 -3.4 1.1
C6 0.946 -1.045 0.162 2.4 -2.7 -1.1
O7 1.552 -2.033 0.515 -0.3 1.1 -0.5
C8 1.647 0.236 -0.238 -0.2 0.0 -0.2
C9 1.392 1.314 0.756 0.2 -0.4 0.2
C10 2.034 1.691 1.890 -0.3 0.7 0.4
C11 1.270 2.767 2.448 0.2 -0.5 -0.6
C12 0.223 2.955 1.611 -0.2 0.5 -0.1
O13 0.277 2.077 0.571 -0.6 -0.1 0.2
H14 -0.938 -1.438 -3.169 0.0 -0.2 -0.2
H15 -1.160 -2.731 -1.974 0.1 0.0 0.0
H16 0.416 -1.945 -2.160 0.7 -0.1 0.0
H17 -2.695 0.312 -0.545 0.0 -0.1 -0.2
H18 -2.729 -0.153 -2.248 0.2 0.1 0.2
H19 -3.048 -1.370 -0.997 -0.1 0.0 0.0
H20 -0.898 -0.348 0.694 -48.3 105.3 84.9
H21 -0.271 -2.835 0.765 -0.4 -0.5 -0.3
H22 1.273 0.549 -1.213 0.0 0.0 -0.1
H23 2.713 0.029 -0.294 0.2 -0.1 0.2
H24 2.938 1.256 2.278 0.1 -0.2 0.0
H25 1.477 3.324 3.343 0.1 0.1 0.2
H26 -0.602 3.642 1.602 0.1 -0.3 0.0

**CN(C)/C=C(\O)CC1CCC1**

Energy above the relaxed shape: 8.0 kcal/mol

atom x y z Fx Fy Fz
C1 0.158 2.557 -1.879 48.3 37.9 19.5
N2 0.852 2.393 -0.562 5.3 7.8 -14.2
C3 2.130 3.141 -0.535 -40.6 34.1 -49.5
C4 1.071 1.015 -0.281 -2.6 8.0 -3.2
C5 0.436 0.506 0.770 -4.1 -24.0 11.9
O6 -0.373 1.259 1.551 0.1 5.6 -1.9
C7 0.516 -0.931 1.202 -23.2 9.3 -23.0
C8 -0.845 -1.648 1.066 17.9 29.1 -10.8
C9 -1.389 -1.810 -0.381 -47.9 1.2 31.8
C10 -1.987 -3.203 0.102 31.7 29.8 8.4
C11 -0.929 -3.140 1.245 7.8 -20.1 -20.7
H12 0.814 2.224 -2.696 -6.9 -6.4 -0.2
H13 -0.771 2.065 -1.843 -23.3 -16.4 -2.7
H14 0.012 3.644 -2.031 -3.2 -12.3 1.2
H15 2.819 2.811 -1.323 -1.5 -0.1 -0.9
H16 1.873 4.236 -0.723 11.3 -30.3 5.4
H17 2.616 3.059 0.383 12.7 -6.1 37.0
H18 1.711 0.424 -0.921 2.5 -3.1 -1.3
H19 -0.317 2.147 1.154 -0.8 -1.1 0.7
H20 0.847 -0.950 2.208 9.2 -3.6 25.8
H21 1.253 -1.402 0.568 5.8 -8.4 -2.9
H22 -1.563 -1.132 1.704 -3.2 -0.5 -2.3
H23 -0.607 -1.918 -1.087 17.8 -5.5 -15.7
H24 -2.112 -1.047 -0.725 9.5 -8.6 1.5
H25 -2.959 -3.125 0.551 -13.1 4.0 -4.5
H26 -1.918 -4.007 -0.591 -2.7 -16.2 -10.3
H27 0.003 -3.625 0.919 -4.2 2.3 3.3
H28 -1.221 -3.531 2.192 -3.0 -6.3 17.5